## Conformers of CC(=O)[C@@H]1COC(=O)[C@@H]1F, calculated (isolated molecules, atoms numbered as in the SMILES, hydrogens last, from a machine-learned potential, ±0.004 eV)

{"conformer": "1", "shape": "C1-C2-C4-C5 168°", "relative_energy_ev": 0.000}
{"conformer": "2", "shape": "C1-C2-C4-C5 -162°", "relative_energy_ev": 0.049}
{"conformer": "3", "shape": "C1-C2-C4-C5 62°", "relative_energy_ev": 0.056}
{"conformer": "4", "shape": "C1-C2-C4-C5 -175°", "relative_energy_ev": 0.064}
{"conformer": "5", "shape": "C1-C2-C4-C5 28°", "relative_energy_ev": 0.084}